A distorted molecule: calculated positions (Å) and forces (eV/Å, ±0.009); atoms in the order of the SMILES, hydrogens last

CC[C@@H](Br)c1ccc(C)cc1

Energy above the relaxed shape: 10.893 eV

atom x y z Fx Fy Fz
C1 1.203 -1.796 -2.096 -12.742 1.232 -1.361
C2 0.606 -0.478 -2.708 3.262 -0.193 6.123
C3 1.072 0.740 -1.615 -31.178 -2.612 -0.453
Br4 0.419 2.355 -2.727 0.299 0.192 0.061
C5 0.214 0.800 -0.462 3.587 -2.764 3.436
C6 -0.986 0.202 -0.230 -7.953 2.326 -2.417
C7 -1.746 0.189 1.055 8.481 0.411 -2.468
C8 -0.792 0.294 2.126 -2.360 -0.314 -0.735
C9 -1.476 -0.011 3.377 14.797 7.997 4.159
C10 0.608 0.590 2.023 -5.623 -0.987 -4.431
C11 1.019 0.739 0.688 -1.619 0.853 3.226
H12 0.544 -1.852 -1.198 1.184 -0.568 -0.109
H13 2.088 -1.695 -1.959 10.627 0.632 1.848
H14 0.878 -2.564 -2.744 0.280 -1.169 -0.552
H15 0.859 -0.291 -3.639 2.455 1.276 -4.232
H16 -0.382 -0.531 -2.825 -4.169 -0.207 0.553
H17 1.820 0.783 -1.807 28.249 2.016 -4.526
H18 -1.783 0.314 -1.192 2.196 -0.943 2.252
H19 -2.752 0.042 1.156 -2.178 -0.607 0.123
H20 -2.261 -0.379 3.349 -12.247 -7.406 -0.245
H21 -1.669 0.877 3.949 -0.925 1.878 -0.472
H22 -0.689 -0.100 4.233 -1.206 -2.113 -1.253
H23 0.961 0.741 2.952 2.703 0.257 2.483
H24 2.011 0.789 0.656 4.085 0.814 -1.013